**Calculated electron affinities of radicals (isolated molecules, 298.15 K, from a machine-learned potential, ±1.9 kJ/mol)**

radical: anion, electron affinity (kJ/mol)
[NH]CCNC(=O)CCl: [NH-]CCNC(=O)CCl, 128
NCCNC(=O)[CH]Cl: NCCNC(=O)[CH-]Cl, 177
NCC[N]C(=O)CCl: NCC[N-]C(=O)CCl, 301